Computed forces (±0.009 eV/Å), one bond to hydrogen stretched or pressed. Atoms in the order of the SMILES, hydrogens last

molecule	bond	relaxed length (Å)	length (Å)	force on H, away from its neighbour (eV/Å)	energy above the relaxed shape (eV)
FC(F)c1cccc(C2CC2)c1	C6–H15	1.081	1.405	-4.768	1.043
C/C=C/COO	C1–H9	1.090	0.959	6.372	0.367